# Geometry and vibrations of C=CCC(=C)/C=C\[S@](C)=O, C8H12OS, computed (gas phase, Å, at the energy minimum)

22
C=CCC(=C)/C=C\[S@](C)=O
C -1.5449 -0.7073 -1.3273
C -1.5431 -1.0489 -0.0398
C -0.3514 -1.5537 0.7288
C 0.9678 -1.3651 0.0332
C 1.5974 -2.4127 -0.5225
C 1.6168 -0.0564 -0.0637
C 1.2394 1.1566 0.3674
S -0.1925 1.6172 1.3154
C -0.8769 2.7062 0.0588
O 0.3222 2.5017 2.3891
H -2.4537 -0.3820 -1.8130
H -0.6449 -0.7502 -1.9264
H -2.4679 -0.9939 0.5228
H -0.4918 -2.6197 0.9216
H -0.3320 -1.0699 1.7064
H 1.1735 -3.4060 -0.4821
H 2.5479 -2.2939 -1.0247
H 2.5741 -0.0866 -0.5747
H 1.8967 2.0092 0.2269
H -0.1287 3.4580 -0.1858
H -1.1574 2.1198 -0.8129
H -1.7508 3.1777 0.5024

Harmonic vibrations (cm^-1): 54, 69, 85, 120, 156, 171, 214, 225, 281, 285, 366, 379, 432, 485, 567, 617, 655, 692, 706, 746, 798, 855, 931, 934, 937, 953, 966, 979, 990, 1000, 1024, 1095, 1102, 1194, 1231, 1324, 1326, 1335, 1365, 1397, 1449, 1455, 1456, 1470, 1490, 1628, 1674, 1689, 3039, 3044, 3080, 3132, 3143, 3147, 3151, 3152, 3159, 3160, 3236, 3239
Zero-point energy: 113.0 kcal/mol
Entropy at 298.15 K (vibrations below 60 cm^-1 counted as 60): 445.0 J/(mol K)
Rotational constants (GHz): 1.762, 0.807, 0.678